Geometry and vibrations, computed (gas phase, Å, at the energy minimum)

C[C@]1(Br)C[C@H](S(N)(=O)=O)CC[C@@H]1/C=N/O, C8H15BrN2O3S

30
C[C@]1(Br)C[C@H](S(N)(=O)=O)CC[C@@H]1/C=N/O
H -0.2478 4.2287 -2.1814
O -2.0438 2.5287 -1.9570
C 1.5156 0.3244 0.9604
H -1.7168 -2.3448 0.5991
C 1.1958 0.9681 -0.3866
N 1.2803 -3.1031 0.9075
H 2.5467 -0.0298 0.9643
C -0.8972 -0.4502 1.1821
H -2.8641 -1.2885 1.4364
C 0.5858 -0.8509 1.2857
H 0.7734 -1.1924 2.3041
H -0.4469 2.2224 0.2664
O 1.5252 -4.0650 -0.0813
S -0.6951 2.0615 -2.0305
H 0.8987 3.2856 -2.9688
C -1.8296 -1.6243 1.4107
C -1.2124 0.2465 -0.1365
Br -1.2574 0.8333 2.6508
H 1.3782 0.2661 -1.2025
H -2.2456 0.5909 -0.1332
H 0.7669 -1.9387 -0.6960
O -0.2896 1.1156 -3.0248
H 1.8437 1.8285 -0.5493
H -1.5963 -2.1255 2.3482
H 1.8243 -4.8195 0.4304
C -0.2636 1.4049 -0.4335
N 0.2891 3.3736 -2.1687
H -1.1192 -0.4999 -0.9323
C 0.8761 -2.0148 0.3842
H 1.4254 1.0686 1.7522

Vibrational wavenumbers, cm⁻¹: 42, 46, 66, 88, 135, 139, 168, 201, 225, 226, 255, 263, 269, 291, 314, 323, 361, 394, 407, 413, 440, 448, 487, 523, 564, 573, 587, 643, 666, 798, 814, 888, 891, 914, 920, 955, 971, 974, 1017, 1039, 1068, 1081, 1093, 1128, 1145, 1165, 1181, 1185, 1224, 1250, 1273, 1283, 1298, 1322, 1331, 1353, 1378, 1387, 1394, 1408, 1421, 1446, 1485, 1492, 1496, 1498, 1512, 1593, 1696, 3029, 3039, 3052, 3054, 3075, 3080, 3099, 3108, 3109, 3115, 3118, 3139, 3538, 3650, 3844
Zero-point energy: 152.1 kcal/mol
Entropy at 298.15 K (vibrations below 60 cm^-1 counted as 60): 535.5 J/(mol K)
Rotational constants (GHz): 0.473, 0.310, 0.222

C[C@]1(Br)C[C@H](S(N)(=O)=O)CC[C@@H]1/C=N\O, C8H15BrN2O3S

30
C[C@]1(Br)C[C@H](S(N)(=O)=O)CC[C@@H]1/C=N\O
O -3.2157 2.0506 1.3329
H 1.2516 -2.4805 -0.2566
H -0.3811 -0.7236 -2.2394
H 2.8361 -1.7630 0.0521
N 1.3364 -1.4242 -2.8958
H -0.5082 1.5529 1.5524
H -0.8181 -1.1766 0.2272
H -2.8594 0.9175 3.5250
C 1.8059 -1.8048 0.3966
H -1.5163 0.8796 -1.2470
C 1.2598 0.2327 -1.0307
C -0.2676 -0.4803 0.8674
H -0.2773 -0.8834 1.8796
O -3.2633 -0.3196 0.5619
H 3.0556 -1.9344 -3.3747
H 0.5438 1.9663 -2.0867
C -0.9585 0.8757 0.8241
C -0.9122 1.4911 -0.5730
N -2.5509 0.2072 2.8769
C 0.5296 1.5805 -1.0668
Br 2.2208 0.6945 1.6121
H -3.0430 -0.6664 2.9961
H 1.0812 2.2886 -0.4480
H 1.7832 -2.2008 1.4098
C 1.1679 -0.4292 0.3572
S -2.6610 0.7334 1.3210
C 0.6903 -0.6792 -2.0849
O 2.7198 -1.3676 -2.6768
H -1.3634 2.4815 -0.5529
H 2.3136 0.3814 -1.2587

Vibrational wavenumbers, cm⁻¹: 41, 54, 61, 84, 138, 154, 182, 192, 211, 225, 261, 277, 281, 301, 325, 336, 366, 383, 413, 427, 448, 483, 515, 537, 568, 605, 645, 656, 675, 796, 818, 877, 893, 904, 908, 921, 938, 971, 1008, 1026, 1066, 1086, 1089, 1130, 1141, 1161, 1179, 1187, 1222, 1252, 1277, 1291, 1317, 1325, 1347, 1356, 1377, 1389, 1394, 1406, 1409, 1421, 1485, 1493, 1496, 1497, 1512, 1593, 1700, 3033, 3043, 3049, 3054, 3075, 3100, 3103, 3104, 3114, 3121, 3147, 3173, 3537, 3649, 3840
Zero-point energy: 152.5 kcal/mol
Entropy at 298.15 K (vibrations below 60 cm^-1 counted as 60): 531.7 J/(mol K)
Rotational constants (GHz): 0.575, 0.292, 0.231

C[C@]1(Br)CC[C@@H](NC(=O)c2csnn2)OC1, C9H12BrN3O2S

28
C[C@]1(Br)CC[C@@H](NC(=O)c2csnn2)OC1
C -3.2970 -0.3658 -0.6609
H -1.0271 -0.8684 0.1173
N -4.3942 -1.5741 0.8507
O 0.7638 1.4126 -0.5015
H -4.8498 0.5378 -1.9162
N -0.9162 -0.2574 -0.6757
N -3.2437 -1.1948 0.4215
O -2.0950 0.9022 -2.2506
Br 2.0265 0.1910 3.2194
H 3.6146 1.8101 1.3541
C 1.4329 -0.8862 -0.8287
H 1.1457 2.3284 1.2529
S -5.6310 -0.9112 -0.0803
H 0.8370 -1.4248 1.1858
H 2.5331 -1.7051 0.8520
H 0.3121 0.4138 -2.1635
H 3.3904 1.0726 -0.2324
C 1.7091 -1.0153 0.6709
H 1.1002 -1.8397 -1.2383
C 2.0312 0.3530 1.2609
H -0.0239 1.0041 1.3747
C 3.3902 0.8780 0.8398
C -4.5683 -0.0904 -1.0889
C -2.0530 0.1679 -1.2829
C 0.3866 0.1842 -1.1042
C 0.9111 1.3247 0.9064
H 4.1705 0.1553 1.0714
H 2.3442 -0.6027 -1.3537

Vibrational wavenumbers, cm⁻¹: 23, 29, 46, 76, 102, 174, 182, 199, 215, 237, 251, 285, 305, 321, 389, 405, 418, 460, 496, 505, 547, 563, 586, 645, 672, 721, 758, 776, 813, 834, 840, 874, 898, 930, 940, 955, 995, 1005, 1041, 1058, 1069, 1102, 1118, 1142, 1187, 1230, 1240, 1253, 1288, 1302, 1325, 1335, 1353, 1376, 1382, 1388, 1414, 1423, 1486, 1492, 1499, 1506, 1512, 1519, 1576, 1759, 3032, 3042, 3047, 3064, 3095, 3114, 3123, 3128, 3130, 3135, 3269, 3605
Zero-point energy: 135.3 kcal/mol
Entropy at 298.15 K (vibrations below 60 cm^-1 counted as 60): 522.4 J/(mol K)
Rotational constants (GHz): 0.698, 0.164, 0.143

C[C@]1(Br)CC[C@@H](S(=O)(=O)c2cncc(OC(F)(F)F)n2)C1, C11H12BrF3N2O3S

33
C[C@]1(Br)CC[C@@H](S(=O)(=O)c2cncc(OC(F)(F)F)n2)C1
C 0.5979 -0.3316 1.4567
N 0.1231 -1.0438 -1.6947
H 1.0704 -0.6176 0.5208
C -1.7430 0.4087 1.7777
C 0.5309 1.1895 1.6497
H -0.9507 -1.4937 2.4575
C -0.8590 -0.8325 1.5923
H 2.6512 1.5707 1.7233
O 1.5369 -0.2881 -3.3813
O -2.8293 -2.0600 0.4239
C -1.1243 -1.0257 -1.2123
S -1.4067 -1.9264 0.3014
C -0.7242 0.3280 -3.4501
C 1.7564 1.7840 2.3046
N -1.9545 0.3257 -2.9710
H -2.6147 0.1976 2.3901
H -3.1621 -0.3806 -1.4274
C -2.1622 -0.3582 -1.8332
F 2.4494 -2.2140 -2.7150
H -1.1209 2.4428 2.3572
C -0.7777 1.4119 2.4002
F 3.6482 -0.6446 -3.5549
F 2.8446 -0.4330 -1.5755
H -2.0903 0.7828 0.8139
H -0.5227 0.8746 -4.3608
H 1.6581 2.8627 2.4078
Br 0.3418 2.0671 -0.1228
O -0.5520 -3.0712 0.2988
H -0.5976 1.1526 3.4486
H 1.8734 1.3458 3.2978
C 0.3041 -0.3657 -2.7948
C 2.6047 -0.9050 -2.7904
H 1.2006 -0.7527 2.2620

Vibrational wavenumbers, cm⁻¹: 25, 31, 42, 54, 71, 77, 94, 130, 168, 188, 207, 229, 251, 256, 279, 296, 313, 317, 321, 342, 355, 393, 421, 434, 468, 483, 513, 545, 552, 570, 620, 625, 638, 655, 709, 740, 754, 767, 829, 874, 896, 914, 935, 943, 969, 970, 995, 1011, 1028, 1030, 1066, 1096, 1153, 1157, 1172, 1174, 1208, 1222, 1225, 1234, 1243, 1259, 1265, 1295, 1297, 1304, 1310, 1331, 1354, 1371, 1387, 1418, 1438, 1465, 1483, 1491, 1492, 1500, 1506, 1597, 1617, 3023, 3034, 3054, 3067, 3070, 3114, 3124, 3137, 3138, 3140, 3200, 3223
Zero-point energy: 148.4 kcal/mol
Entropy at 298.15 K (vibrations below 60 cm^-1 counted as 60): 600.3 J/(mol K)
Rotational constants (GHz): 0.305, 0.221, 0.180